# Tautomers, calculated (isolated molecules, 298.15 K, ±0.4 kcal/mol)

tautomer A,tautomer B,ΔH (A to B) (kcal/mol),ΔG (A to B) (kcal/mol)
OCc1cc(S)n[nH]1,OCC1=NNC(=S)C1,7.1,7.5
OCc1cc(S)n[nH]1,OCC1=NN=C(S)C1,16.3,16.4
OCc1cc(S)n[nH]1,OCc1cc(S)[nH]n1,-0.3,-0.3
OCc1cc(S)n[nH]1,OCc1cc(=S)[nH][nH]1,11.1,11.8